Bond dissociation enthalpy by substituent (calculated, isolated molecules, 298.15 K, from a machine-learned potential, ±0.02 eV)

substituent,molecule,product,bond dissociation enthalpy (eV)
acetyl,CC(=O)c1ccccc1N(C)C,CC(=O)c1ccc[c]c1N(C)C + [H],4.848
amino,CN(C)c1ccccc1N,CN(C)c1[c]cccc1N + [H],4.857
chloro,CN(C)c1ccccc1Cl,CN(C)c1[c]cccc1Cl + [H],4.857
methylthio,CSc1ccccc1N(C)C,CSc1ccc[c]c1N(C)C + [H],4.866
methylsulfonyl,CN(C)c1ccccc1S(C)(=O)=O,CN(C)c1[c]cccc1S(C)(=O)=O + [H],4.870

substituent,molecule,product,bond dissociation enthalpy (eV)
cyclopropyl,NCOC(=O)CC1CC1,[CH2]N + [O]C(=O)CC1CC1,3.763
ethyl,CCCC(=O)OCN,CCCC([O])=O + [CH2]N,3.770
fluoro,NCOC(=O)CF,[CH2]N + [O]C(=O)CF,3.870
acetoxy,CC(=O)OCC(=O)OCN,CC(=O)OCC([O])=O + [CH2]N,3.878
trifluoromethyl,NCOC(=O)CC(F)(F)F,[CH2]N + [O]C(=O)CC(F)(F)F,3.921